**Calculated bond lengths and angles (isolated molecules, atoms numbered as in the SMILES, hydrogens last)**

**C=C(CC#N)CO/C=C/CN**

| bond | length (Å) |
| --- | --- |
| C1=C2 | 1.331 |
| C2-C3 | 1.509 |
| C3-C4 | 1.460 |
| C4#N5 | 1.156 |
| C2-C6 | 1.496 |
| C6-O7 | 1.421 |
| O7-C8 | 1.358 |
| C8=C9 | 1.335 |
| C9-C10 | 1.495 |
| C10-N11 | 1.464 |

| angle | value (degrees) |
| --- | --- |
| C1-C2-C3 | 124.0 |
| C1-C2-C6 | 121.8 |
| C3-C2-C6 | 114.2 |
| C2-C3-C4 | 113.5 |
| C3-C4-N5 | 179.0 |
| C2-C6-O7 | 108.0 |
| C6-O7-C8 | 115.8 |
| O7-C8-C9 | 127.9 |
| C8-C9-C10 | 121.2 |
| C9-C10-N11 | 109.9 |

**C=C(CC#N)CO/C=C\CN**

| bond | length (Å) |
| --- | --- |
| C1=C2 | 1.332 |
| C2-C3 | 1.508 |
| C3-C4 | 1.464 |
| C4#N5 | 1.156 |
| C2-C6 | 1.501 |
| C6-O7 | 1.425 |
| O7-C8 | 1.367 |
| C8=C9 | 1.332 |
| C9-C10 | 1.502 |
| C10-N11 | 1.465 |

| angle | value (degrees) |
| --- | --- |
| C1-C2-C3 | 122.0 |
| C1-C2-C6 | 121.9 |
| C3-C2-C6 | 116.1 |
| C2-C3-C4 | 111.8 |
| C3-C4-N5 | 177.9 |
| C2-C6-O7 | 111.6 |
| C6-O7-C8 | 113.7 |
| O7-C8-C9 | 122.7 |
| C8-C9-C10 | 126.5 |
| C9-C10-N11 | 112.9 |

**C#C[C@@](N)(O)CC(=O)O**

| bond | length (Å) |
| --- | --- |
| C1#C2 | 1.204 |
| C2-C3 | 1.478 |
| C3-N4 | 1.438 |
| C3-O5 | 1.417 |
| C3-C6 | 1.532 |
| C6-C7 | 1.502 |
| C7=O8 | 1.207 |
| C7-O9 | 1.341 |

| angle | value (degrees) |
| --- | --- |
| C1-C2-C3 | 178.4 |
| C2-C3-N4 | 108.8 |
| C2-C3-O5 | 110.5 |
| C2-C3-C6 | 109.8 |
| N4-C3-O5 | 109.7 |
| N4-C3-C6 | 107.7 |
| O5-C3-C6 | 110.4 |
| C3-C6-C7 | 113.3 |
| C6-C7-O8 | 125.9 |
| C6-C7-O9 | 111.8 |
| O8-C7-O9 | 122.3 |

**OC/C=C\C=C\C1CC1**

| bond | length (Å) |
| --- | --- |
| O1-C2 | 1.425 |
| C2-C3 | 1.494 |
| C3=C4 | 1.343 |
| C4-C5 | 1.453 |
| C5=C6 | 1.341 |
| C6-C7 | 1.477 |
| C7-C8 | 1.511 |
| C8-C9 | 1.503 |
| C9-C7 | 1.499 |

| angle | value (degrees) |
| --- | --- |
| O1-C2-C3 | 111.4 |
| C2-C3-C4 | 126.5 |
| C3-C4-C5 | 126.9 |
| C4-C5-C6 | 122.3 |
| C5-C6-C7 | 125.8 |
| C6-C7-C8 | 119.3 |
| C6-C7-C9 | 121.7 |
| C8-C7-C9 | 59.9 |
| C7-C8-C9 | 59.6 |
| C8-C9-C7 | 60.5 |

**Cc1ccc(N[C@@H](CC(=O)O)C(=O)O)cc1**

| bond | length (Å) |
| --- | --- |
| C1-C2 | 1.503 |
| C2:C3 | 1.399 |
| C3:C4 | 1.383 |
| C4:C5 | 1.402 |
| C5-N6 | 1.392 |
| N6-C7 | 1.434 |
| C7-C8 | 1.541 |
| C8-C9 | 1.499 |
| C9=O10 | 1.213 |
| C9-O11 | 1.334 |
| C7-C12 | 1.531 |
| C12=O13 | 1.202 |
| C12-O14 | 1.330 |
| C5:C15 | 1.395 |
| C15:C16 | 1.395 |
| C16:C2 | 1.388 |

| angle | value (degrees) |
| --- | --- |
| C1-C2-C3 | 121.0 |
| C1-C2-C16 | 121.6 |
| C3-C2-C16 | 117.4 |
| C2-C3-C4 | 121.6 |
| C3-C4-C5 | 120.7 |
| C4-C5-N6 | 118.9 |
| C4-C5-C15 | 118.1 |
| N6-C5-C15 | 122.9 |
| C5-N6-C7 | 120.7 |
| N6-C7-C8 | 109.5 |
| N6-C7-C12 | 107.9 |
| C8-C7-C12 | 112.5 |
| C7-C8-C9 | 114.7 |
| C8-C9-O10 | 125.3 |

**C#CN1CCO[C@@H]([N+](=O)[O-])C1**

| bond | length (Å) |
| --- | --- |
| C1#C2 | 1.206 |
| C2-N3 | 1.352 |
| N3-C4 | 1.464 |
| C4-C5 | 1.509 |
| C5-O6 | 1.434 |
| O6-C7 | 1.371 |
| C7-N8 | 1.542 |
| N8=O9 | 1.214 |
| N8-O10 | 1.220 |
| C7-C11 | 1.517 |
| C11-N3 | 1.457 |

| angle | value (degrees) |
| --- | --- |
| C1-C2-N3 | 179.3 |
| C2-N3-C4 | 115.1 |
| C2-N3-C11 | 114.3 |
| C4-N3-C11 | 111.0 |
| N3-C4-C5 | 108.1 |
| C4-C5-O6 | 111.4 |
| C5-O6-C7 | 115.2 |
| O6-C7-N8 | 111.5 |
| O6-C7-C11 | 114.6 |
| N8-C7-C11 | 108.5 |
| C7-N8-O9 | 118.8 |
| C7-N8-O10 | 115.1 |
| O9-N8-O10 | 126.1 |
| C7-C11-N3 | 109.1 |